**Conformers, calculated (gas phase, atoms numbered as in the SMILES, hydrogens last, machine-learned potential, ±0.4 kJ/mol)**

CCc1cccc(OCC(F)(F)F)c1

conformer  shape                                                                      relative energy (kJ/mol)
1          C1-C2-C3-C4 -89°; C6-C7-O8-C9 -1°; C7-O8-C9-C10 179°; O8-C9-C10-F11 60°    0.0
2          C1-C2-C3-C4 95°; C6-C7-O8-C9 -179°; C7-O8-C9-C10 179°; O8-C9-C10-F11 -61°  0.3

O=C(O)[C@@H]1C[C@H](NO)CO1

conformer  shape                                                                                                                                      relative energy (kJ/mol)
1          O1-C2-O3-H11 173°; O1-C2-C4-C5 -43°; C5-C6-N7-O8 65°; C6-N7-O8-H17 -110°; hydrogen bond O3-H···O10 1.97 Å; hydrogen bond O8-H···O1 2.23 Å  0.0
2          O1-C2-O3-H11 2°; O1-C2-C4-C5 -37°; C5-C6-N7-O8 66°; C6-N7-O8-H17 -107°; hydrogen bond O8-H···O1 2.15 Å                                     8.3
3          O1-C2-O3-H11 -1°; O1-C2-C4-C5 79°; C5-C6-N7-O8 -173°; C6-N7-O8-H17 -126°; hydrogen bond N7-H···O1 2.23 Å                                   12.2
4          O1-C2-O3-H11 -2°; O1-C2-C4-C5 114°; C5-C6-N7-O8 -42°; C6-N7-O8-H17 -116°                                                                   14.8
5          O1-C2-O3-H11 -179°; O1-C2-C4-C5 -62°; C5-C6-N7-O8 172°; C6-N7-O8-H17 129°; hydrogen bond O3-H···O10 1.91 Å                                 15.6

O=[N+]([O-])C/C(O)=C\B(O)O

conformer  shape                                                                                                                     relative energy (kJ/mol)
1          O1-N2-C4-C5 59°; N2-C4-C5-O6 -55°; C4-C5-O6-H13 17°; C5-C7-B8-O9 5°; C7-B8-O9-H15 -179°; hydrogen bond O6-H···O1 1.90 Å   0.0
2          O1-N2-C4-C5 -153°; N2-C4-C5-O6 68°; C4-C5-O6-H13 -175°; C5-C7-B8-O9 -7°; C7-B8-O9-H15 179°                                6.7
3          O1-N2-C4-C5 84°; N2-C4-C5-O6 -78°; C4-C5-O6-H13 18°; C5-C7-B8-O9 -32°; C7-B8-O9-H15 -10°; hydrogen bond O9-H···O3 2.07 Å  8.8

CC(=O)[C@@H](CN)COc1ccccc1

conformer  shape                                                                                         relative energy (kJ/mol)
1          C1-C2-C4-C5 139°; C2-C4-C5-N6 -55°; C4-C5-N6-H21 79°; C2-C4-C7-O8 64°; C4-C7-O8-C9 -179°      0.0
2          C1-C2-C4-C5 -176°; C2-C4-C5-N6 -69°; C4-C5-N6-H21 74°; C2-C4-C7-O8 -57°; C4-C7-O8-C9 -179°    0.3
3          C1-C2-C4-C5 48°; C2-C4-C5-N6 57°; C4-C5-N6-H21 -172°; C2-C4-C7-O8 -180°; C4-C7-O8-C9 179°     0.8
4          C1-C2-C4-C5 -174°; C2-C4-C5-N6 -172°; C4-C5-N6-H21 -165°; C2-C4-C7-O8 -55°; C4-C7-O8-C9 179°  3.3
5          C1-C2-C4-C5 101°; C2-C4-C5-N6 -67°; C4-C5-N6-H21 165°; C2-C4-C7-O8 171°; C4-C7-O8-C9 178°     3.5

CC(C)ON[C@@]1(B(O)O[C@@H](N)S)CN1

conformer  shape                                                                                                                           relative energy (kJ/mol)
1          C1-C2-O4-N5 65°; C2-O4-N5-C6 -152°; O4-N5-C6-B7 65°; N5-C6-B7-O8 23°; C6-B7-O8-H23 -176°; hydrogen bond O8-H···N11 1.99 Å       0.0
2          C1-C2-O4-N5 -69°; C2-O4-N5-C6 -118°; O4-N5-C6-B7 -59°; N5-C6-B7-O8 172°; C6-B7-O8-H23 -169°                                     4.7
3          C1-C2-O4-N5 -170°; C2-O4-N5-C6 -144°; O4-N5-C6-B7 -73°; N5-C6-B7-O8 -169°; C6-B7-O8-H23 -179°; hydrogen bond N14-H···O8 2.28 Å  6.4
4          C1-C2-O4-N5 67°; C2-O4-N5-C6 -157°; O4-N5-C6-B7 78°; N5-C6-B7-O8 179°; C6-B7-O8-H23 -165°                                       19.7

CC(C)ON[C@@]1(B(O)O[C@H](N)S)CN1

conformer  shape                                                                                                                                                      relative energy (kJ/mol)
1          C1-C2-O4-N5 -170°; C2-O4-N5-C6 -122°; O4-N5-C6-B7 -33°; N5-C6-B7-O8 17°; C6-B7-O8-H23 2°; hydrogen bond O8-H···O4 1.82 Å; hydrogen bond N11-H···O8 2.22 Å  0.0
2          C1-C2-O4-N5 72°; C2-O4-N5-C6 130°; O4-N5-C6-B7 -79°; N5-C6-B7-O8 15°; C6-B7-O8-H23 -170°; hydrogen bond O8-H···N11 1.99 Å                                  9.5
3          C1-C2-O4-N5 -66°; C2-O4-N5-C6 129°; O4-N5-C6-B7 55°; N5-C6-B7-O8 25°; C6-B7-O8-H23 -170°; hydrogen bond O8-H···N11 2.01 Å                                  13.0
4          C1-C2-O4-N5 -70°; C2-O4-N5-C6 -152°; O4-N5-C6-B7 53°; N5-C6-B7-O8 -118°; C6-B7-O8-H23 13°                                                                  34.3